Arch cut from diamond, C54H66, heated, 1.5 ps at each temperature, computed:

temperature (K)  bonds left from before heating  pieces  outcome
300              100%                            1       holds its shape
700              100%                            1       holds its shape
1100             100%                            1       holds its shape
1600             100%                            1       holds its shape
2200             99%                             1       holds its shape

---

Bracelet cut from silicon carbide, C32H96Si32, heated, 1.5 ps at each temperature:

temperature (K),bonds left from before heating,pieces,outcome
300,100%,1,holds its shape
700,100%,1,holds its shape
1100,100%,1,holds its shape
1600,100%,1,holds its shape
2200,100%,1,holds its shape

---

Octopus cut from lithium fluoride, Li16F16:

Root-mean-square spreads of the atoms along three axes (Å): as cut 3.1 × 1.9 × 1.2, relaxed 2.1 × 1.7 × 1.5

Energy released: 25.8 eV, ±2%

---

Pyramid cut from gallium nitride, Ga14N14, heated, 1.5 ps at each temperature:

temperature (K)  bonds left from before heating  pieces  outcome
300              90%                             1       bends but holds
700              80%                             2       loses a piece
1100             74%                             2       loses a piece
1600             72%                             2       loses a piece
2200             67%                             2       loses its order and sheds a piece

Pieces at the end of 700 K: Ga14N12 and N2